# Computed bond strengths (gas phase, 298.15 K, some bonds left out, ±2 kJ/mol)

## O=Cc1cccc(N(C=NO)c2cncc([N+](=O)[O-])n2)c1

bond: radicals formed | bond dissociation enthalpy (kJ/mol)
C-H: O=Cc1[c]c(N(C=NO)c2cncc([N+](=O)[O-])n2)ccc1 + hydrogen atom ([H]) | 482
C-H: O=Cc1cc[c]c(N(C=NO)c2cncc([N+](=O)[O-])n2)c1 + hydrogen atom ([H]) | 479
C-H: O=Cc1[c]ccc(N(C=NO)c2cncc([N+](=O)[O-])n2)c1 + hydrogen atom ([H]) | 477
C-H: O=Cc1c[c]cc(N(C=NO)c2cncc([N+](=O)[O-])n2)c1 + hydrogen atom ([H]) | 475
C-H: O=Cc1cccc(N(C=NO)c2cn[c]c([N+](=O)[O-])n2)c1 + hydrogen atom ([H]) | 466
C-H: O=Cc1cccc(N(C=NO)c2[c]ncc([N+](=O)[O-])n2)c1 + hydrogen atom ([H]) | 448
C-H: O=Cc1cccc(N([C]=NO)c2cncc([N+](=O)[O-])n2)c1 + hydrogen atom ([H]) | 446
C-C: formyl radical ([CH]=O) + O=[N+]([O-])c1cncc(N(C=NO)c2c[c]ccc2)n1 | 412
C-H: O=[C]c1cccc(N(C=NO)c2cncc([N+](=O)[O-])n2)c1 + hydrogen atom ([H]) | 382
O-H: [O]N=CN(c1cccc(C=O)c1)c1cncc([N+](=O)[O-])n1 + hydrogen atom ([H]) | 362
C-N: O=Cc1cccc([N]C=NO)c1 + O=[N+]([O-])c1cnc[c]n1 | 352
C-N: O=Cc1c[c]ccc1 + O=[N+]([O-])c1cncc([N]C=NO)n1 | 349
C-N: O=Cc1cccc([N]c2cncc([N+](=O)[O-])n2)c1 + [CH]=NO | 336
N-O: [N]=CN(c1cccc(C=O)c1)c1cncc([N+](=O)[O-])n1 + hydroxyl radical ([OH]) | 263

## c1nc2cnnnc2s1

C-H: [c]1nc2cnnnc2s1 + hydrogen atom ([H]) | 464
C-H: [c]1nnnc2scnc12 + hydrogen atom ([H]) | 450

## CSCN(C)c1cc(C=NO)ccc1C(F)(F)F

C-F: CSCN(C)c1cc(C=NO)ccc1[C](F)F + fluorine atom ([F]) | 487
C-H: CSCN(C)c1cc(C=NO)[c]cc1C(F)(F)F + hydrogen atom ([H]) | 477
C-H: CSCN(C)c1cc(C=NO)c[c]c1C(F)(F)F + hydrogen atom ([H]) | 475
C-H: CSCN(C)c1[c]c(C=NO)ccc1C(F)(F)F + hydrogen atom ([H]) | 475
C-C: CSCN(C)c1c[c]ccc1C(F)(F)F + [CH]=NO | 468
C-C: CSCN(C)c1[c]ccc(C=NO)c1 + F[C](F)F | 445
C-H: CSCN(C)c1cc([C]=NO)ccc1C(F)(F)F + hydrogen atom ([H]) | 435
C-H: [CH2]SCN(C)c1cc(C=NO)ccc1C(F)(F)F + hydrogen atom ([H]) | 393
C-N: C[N]CSC + ON=Cc1c[c]c(C(F)(F)F)cc1 | 393
C-H: [CH2]N(CSC)c1cc(C=NO)ccc1C(F)(F)F + hydrogen atom ([H]) | 392
C-H: CS[CH]N(C)c1cc(C=NO)ccc1C(F)(F)F + hydrogen atom ([H]) | 377
O-H: CSCN(C)c1cc(C=N[O])ccc1C(F)(F)F + hydrogen atom ([H]) | 348
C-S: methyl radical ([CH3]) + CN(C[S])c1cc(C=NO)ccc1C(F)(F)F | 308
C-N: CSC[N]c1cc(C=NO)ccc1C(F)(F)F + methyl radical ([CH3]) | 295
C-S: C[S] + [CH2]N(C)c1cc(C=NO)ccc1C(F)(F)F | 280
C-N: [CH2]SC + C[N]c1cc(C=NO)ccc1C(F)(F)F | 269
N-O: CSCN(C)c1cc(C=[N])ccc1C(F)(F)F + hydroxyl radical ([OH]) | 265

## CN(C)C(=N)CC(F)F

C-F: CN(C)C(=N)C[CH]F + fluorine atom ([F]) | 505
C-H: CN(C)C(=N)C[C](F)F + hydrogen atom ([H]) | 425
C-H: CN(C)C(=N)[CH]C(F)F + hydrogen atom ([H]) | 400
N-H: CN(C)C(=[N])CC(F)F + hydrogen atom ([H]) | 399
C-H: [CH2]N(C)C(=N)CC(F)F + hydrogen atom ([H]) | 380
C-C: CN(C)[C]=N + [CH2]C(F)F | 369
C-C: [CH2]C(=N)N(C)C + F[CH]F | 368
C-N: C[N]C + N=[C]CC(F)F | 367
C-N: methyl radical ([CH3]) + C[N]C(=N)CC(F)F | 327

## CCOC1CCC2CSCCCC21

C-H: [CH2]COC1CCC2CSCCCC21 + hydrogen atom ([H]) | 429
C-H: CCOC1[CH]CC2CSCCCC21 + hydrogen atom ([H]) | 408
C-H: CCOC1CCC2CSC[CH]CC21 + hydrogen atom ([H]) | 405
C-H: CCOC1C[CH]C2CSCCCC21 + hydrogen atom ([H]) | 405
C-H: CCOC1CCC2CSCC[CH]C21 + hydrogen atom ([H]) | 403
C-H: CCOC1CCC2CSCCC[C]21 + hydrogen atom ([H]) | 397
C-H: C[CH]OC1CCC2CSCCCC21 + hydrogen atom ([H]) | 397
C-H: CCO[C]1CCC2CSCCCC12 + hydrogen atom ([H]) | 394
C-H: CCOC1CC[C]2CSCCCC21 + hydrogen atom ([H]) | 391
C-H: CCOC1CCC2[CH]SCCCC21 + hydrogen atom ([H]) | 385
C-H: CCOC1CCC2CS[CH]CCC21 + hydrogen atom ([H]) | 384
C-C: methyl radical ([CH3]) + [CH2]OC1CCC2CSCCCC21 | 365
C-O: ethyl radical ([CH2]C) + [O]C1CCC2CSCCCC12 | 357
C-O: CC[O] + [CH]1CCC2CSCCCC12 | 356

## CC(O)CCN

O-H: CC([O])CCN + hydrogen atom ([H]) | 453
C-H: [CH2]C(O)CCN + hydrogen atom ([H]) | 429
C-H: CC(O)[CH]CN + hydrogen atom ([H]) | 423
N-H: CC(O)CC[NH] + hydrogen atom ([H]) | 420
C-O: C[CH]CCN + hydroxyl radical ([OH]) | 412
C-H: CC(O)C[CH]N + hydrogen atom ([H]) | 387
C-H: C[C](O)CCN + hydrogen atom ([H]) | 386
C-C: C[CH]O + [CH2]CN | 375
C-N: [CH2]CC(C)O + amino radical ([NH2]) | 368
C-C: [CH2]C(C)O + [CH2]N | 359
C-C: methyl radical ([CH3]) + NCC[CH]O | 357

## CN=C(CB(O)O)C(F)F

B-O: CN=C(C[B]O)C(F)F + hydroxyl radical ([OH]) | 631
O-H: CN=C(CB([O])O)C(F)F + hydrogen atom ([H]) | 484
C-F: CN=C([CH]F)CB(O)O + fluorine atom ([F]) | 459
C-B: [CH2]C(=NC)C(F)F + O[B]O | 404
C-H: CN=C(CB(O)O)[C](F)F + hydrogen atom ([H]) | 393
C-H: CN=C([CH]B(O)O)C(F)F + hydrogen atom ([H]) | 379
C-C: CN=[C]C(F)F + [CH2]B(O)O | 374
C-C: CN=[C]CB(O)O + F[CH]F | 366
C-H: [CH2]N=C(CB(O)O)C(F)F + hydrogen atom ([H]) | 365
C-N: methyl radical ([CH3]) + [N]=C(CB(O)O)C(F)F | 317

## CCC1C(=O)NC1C(=O)O

O-H: CCC1C(=O)NC1C([O])=O + hydrogen atom ([H]) | 463
N-H: CCC1C(=O)[N]C1C(=O)O + hydrogen atom ([H]) | 461
C-O: CCC1C(=O)NC1[C]=O + hydroxyl radical ([OH]) | 459
C-H: [CH2]CC1C(=O)NC1C(=O)O + hydrogen atom ([H]) | 427
C-H: C[CH]C1C(=O)NC1C(=O)O + hydrogen atom ([H]) | 412
C-H: CC[C]1C(=O)NC1C(=O)O + hydrogen atom ([H]) | 407
C-C: ethyl radical ([CH2]C) + O=C1[CH]C(C(=O)O)N1 | 381
C-C: CCC1[CH]NC1=O + O=[C]O | 377
C-C: methyl radical ([CH3]) + [CH2]C1C(=O)NC1C(=O)O | 376
C-H: CCC1[C](C(=O)O)NC1=O + hydrogen atom ([H]) | 368